Computed enthalpies of isomers (gas phase, 298.15 K, ±0.012 eV)

C16H17NO

| isomer | ΔH relative to the lowest isomer listed (eV) |
| --- | --- |
| C(=C/[C@H]1CCCCO1)/c1cccc2cnccc12 | 0.049 |
| C(=C\[C@H]1CCCCO1)/c1cccc2cnccc12 | 0.000 |

C3H7NO2

| isomer | ΔH relative to the lowest isomer listed (eV) |
| --- | --- |
| COCCN=O | 3.348 |
| C/C(CO)=N\O | 2.014 |
| NCO/C=C\O | 1.453 |
| NCOCC=O | 1.284 |
| O/C=N/CCO | 0.857 |
| C/N=C(\O)CO | 0.813 |
| CN(C=O)CO | 0.442 |
| COCC(N)=O | 0.402 |
| COC(=O)CN | 0.337 |
| CNCC(=O)O | 0.209 |
| CC(=O)OCN | 0.029 |
| CNC(=O)OC | 0.000 |

C8H14O

| isomer | ΔH relative to the lowest isomer listed (eV) |
| --- | --- |
| C1C[C@H]2CC[C@H]2CCO1 | 0.962 |
| CO[C@]12CCC[C@H]1CC2 | 0.844 |
| C1CC[C@H]2CO[C@H]2CC1 | 0.744 |
| OCC[C@]12CCC[C@H]1C2 | 0.660 |
| C1C[C@H]2CCOC[C@H]2C1 | 0.033 |
| C1CC[C@@H]2COC[C@@H]2C1 | 0.000 |

C14H12F3N

| isomer | ΔH relative to the lowest isomer listed (eV) |
| --- | --- |
| N#CC/C=C\[C@H]1C[C@H]1c1ccc(C(F)(F)F)cc1 | 0.030 |
| N#CC/C=C\[C@H]1C[C@@H]1c1ccc(C(F)(F)F)cc1 | 0.022 |
| N#CC/C=C/[C@H]1C[C@@H]1c1ccc(C(F)(F)F)cc1 | 0.017 |
| N#CC/C=C/[C@H]1C[C@H]1c1ccc(C(F)(F)F)cc1 | 0.000 |